# Calculated acidities of COc1coc(CN)n1 (isolated molecules, 298.15 K, machine-learned potential, ±0.5 kcal/mol)

ion formed,atom,deprotonation enthalpy (kcal/mol)
COc1coc(C[NH-])n1,N,388.1